**Calculated interaction energies (isolated molecules, molecules kept rigid in the shapes that they have in contact, zero with the same shapes far apart, ±0.4 kJ/mol)**

**C[C@@H]1C[C@@H]1Br and dimethyl ether, COC, C···O**

{"distance_angstrom": 2.82, "interaction_energy_kj_per_mol": -7}
{"distance_angstrom": 3.02, "interaction_energy_kj_per_mol": -13}
{"distance_angstrom": 3.22, "interaction_energy_kj_per_mol": -15}
{"distance_angstrom": 3.42, "interaction_energy_kj_per_mol": -14}
{"distance_angstrom": 3.62, "interaction_energy_kj_per_mol": -12}
{"distance_angstrom": 3.92, "interaction_energy_kj_per_mol": -10}
{"distance_angstrom": 4.22, "interaction_energy_kj_per_mol": -7}
{"distance_angstrom": 4.72, "interaction_energy_kj_per_mol": -5}
{"distance_angstrom": 5.22, "interaction_energy_kj_per_mol": -3}
{"distance_angstrom": 6.22, "interaction_energy_kj_per_mol": -1}
{"distance_angstrom": 7.22, "interaction_energy_kj_per_mol": -1}
{"distance_angstrom": 9.22, "interaction_energy_kj_per_mol": 0}

**CC#C[C@@H]1C=N1 and methyl formate, COC=O, C···O**

{"distance_angstrom": 2.52, "interaction_energy_kj_per_mol": -15}
{"distance_angstrom": 2.72, "interaction_energy_kj_per_mol": -24}
{"distance_angstrom": 2.92, "interaction_energy_kj_per_mol": -26}
{"distance_angstrom": 3.12, "interaction_energy_kj_per_mol": -24}
{"distance_angstrom": 3.32, "interaction_energy_kj_per_mol": -22}
{"distance_angstrom": 3.62, "interaction_energy_kj_per_mol": -18}
{"distance_angstrom": 3.92, "interaction_energy_kj_per_mol": -14}
{"distance_angstrom": 4.42, "interaction_energy_kj_per_mol": -9}
{"distance_angstrom": 4.92, "interaction_energy_kj_per_mol": -5}
{"distance_angstrom": 5.92, "interaction_energy_kj_per_mol": -2}
{"distance_angstrom": 6.92, "interaction_energy_kj_per_mol": -1}
{"distance_angstrom": 8.92, "interaction_energy_kj_per_mol": 0}

**N#CC1=CCC1 and trimethylamine, CN(C)C, C···N**

{"distance_angstrom": 2.97, "interaction_energy_kj_per_mol": -9}
{"distance_angstrom": 3.17, "interaction_energy_kj_per_mol": -17}
{"distance_angstrom": 3.37, "interaction_energy_kj_per_mol": -19}
{"distance_angstrom": 3.57, "interaction_energy_kj_per_mol": -18}
{"distance_angstrom": 3.77, "interaction_energy_kj_per_mol": -16}
{"distance_angstrom": 4.07, "interaction_energy_kj_per_mol": -13}
{"distance_angstrom": 4.37, "interaction_energy_kj_per_mol": -10}
{"distance_angstrom": 4.87, "interaction_energy_kj_per_mol": -6}
{"distance_angstrom": 5.37, "interaction_energy_kj_per_mol": -4}
{"distance_angstrom": 6.37, "interaction_energy_kj_per_mol": -2}
{"distance_angstrom": 7.37, "interaction_energy_kj_per_mol": -1}
{"distance_angstrom": 9.37, "interaction_energy_kj_per_mol": 0}

**hydrogen bromide, Br and ethylene, C=C, Br···C**

{"distance_angstrom": 3.51, "interaction_energy_kj_per_mol": -5}
{"distance_angstrom": 3.71, "interaction_energy_kj_per_mol": -10}
{"distance_angstrom": 3.91, "interaction_energy_kj_per_mol": -11}
{"distance_angstrom": 4.11, "interaction_energy_kj_per_mol": -10}
{"distance_angstrom": 4.31, "interaction_energy_kj_per_mol": -9}
{"distance_angstrom": 4.61, "interaction_energy_kj_per_mol": -7}
{"distance_angstrom": 4.91, "interaction_energy_kj_per_mol": -5}
{"distance_angstrom": 5.41, "interaction_energy_kj_per_mol": -3}
{"distance_angstrom": 5.91, "interaction_energy_kj_per_mol": -2}
{"distance_angstrom": 6.91, "interaction_energy_kj_per_mol": -1}
{"distance_angstrom": 7.91, "interaction_energy_kj_per_mol": 0}
{"distance_angstrom": 9.91, "interaction_energy_kj_per_mol": 0}